One bond to hydrogen stretched or pressed: computed positions (Å) and forces (eV/Å, ±0.009); atoms in the order of the SMILES, hydrogens last

molecule                     bond    relaxed length (Å)  length (Å)  force on H, away from its neighbour (eV/Å)  energy above the relaxed shape (eV)
C=C(C)c1cccc(/C=C\[SiH3])c1  C9–H21  1.09                1.20        -2.67                                       0.16

# C=C(C)c1cccc(/C=C\[SiH3])c1

atom  x (Å)  y (Å)  z (Å)  Fx (eV/Å)  Fy (eV/Å)  Fz (eV/Å)
C1    1.46   -1.86  1.26   -0.03      0.03       0.00
C2    1.66   -0.54  1.36   0.02       -0.02      0.00
C3    2.81   0.00   2.16   -0.02      0.01       -0.02
C4    0.76   0.43   0.71   0.00       0.04       0.02
C5    0.62   1.73   1.21   0.01       -0.01      0.00
C6    -0.24  2.64   0.60   0.00       -0.02      0.01
C7    -0.96  2.27   -0.53  -0.02      0.02       0.00
C8    -0.84  0.98   -1.05  -0.03      0.11       -0.06
C9    -1.62  0.61   -2.23  -0.45      1.78       -1.55
C10   -2.13  -0.61  -2.51  -0.01      0.14       -0.10
Si11  -2.13  -2.13  -1.44  0.00       -0.01      0.03
C12   0.03   0.09   -0.43  -0.01      -0.04      -0.06
H13   2.13   -2.56  1.73   0.01       -0.01      0.00
H14   0.61   -2.27  0.73   0.02       0.00       0.01
H15   3.39   0.72   1.58   0.00       -0.01      0.01
H16   2.46   0.51   3.06   0.00       0.01       0.00
H17   3.47   -0.81  2.47   0.01       0.00       0.00
H18   1.17   2.04   2.08   0.00       0.00       0.01
H19   -0.33  3.64   1.00   0.00       0.00       0.00
H20   -1.62  2.98   -1.01  0.01       -0.02      0.00
H21   -1.84  1.50   -3.00  0.49       -1.99      1.71
H22   -2.67  -0.69  -3.45  0.00       -0.01      0.01
H23   -3.29  -2.95  -1.83  0.01       0.01       0.00
H24   -2.22  -1.79  -0.01  0.00       0.00       0.00
H25   -0.91  -2.95  -1.64  0.00       0.00       0.00
H26   0.21   -0.88  -0.89  0.00       0.01       0.01